# Computed conformers of CC(C)[C@H]1CCC[C@](S)(OC(=O)N[C@@H]2CC[C@H](NN)C2)[C@H]1CCO (isolated molecules, atoms numbered as in the SMILES, hydrogens last, ±0.1 kcal/mol)

conformer	shape	energy above the lowest (kcal/mol)
1	C1-C2-C4-C5 88°; C7-C8-S9-H39 -52°; C7-C8-O10-C11 65°; C8-O10-C11-O12 -5°; O10-C11-N13-C14 -165°; C2 on C4 axial; S9 on C8 axial; O10 on C8 equatorial; C22 on C21 equatorial	0.00
2	C1-C2-C4-C5 57°; C7-C8-S9-H39 -180°; C7-C8-O10-C11 175°; C8-O10-C11-O12 6°; O10-C11-N13-C14 12°; hydrogen bond O24-H···O12 2.18 Å	5.68
3	C1-C2-C4-C5 58°; C7-C8-S9-H39 -49°; C7-C8-O10-C11 -64°; C8-O10-C11-O12 4°; O10-C11-N13-C14 -174°	6.82
4	C1-C2-C4-C5 -180°; C7-C8-S9-H39 174°; C7-C8-O10-C11 -67°; C8-O10-C11-O12 3°; O10-C11-N13-C14 -8°; C2 on C4 axial; S9 on C8 axial; O10 on C8 equatorial; C22 on C21 equatorial	8.19
5	C1-C2-C4-C5 -55°; C7-C8-S9-H39 -54°; C7-C8-O10-C11 57°; C8-O10-C11-O12 -1°; O10-C11-N13-C14 173°	10.12